Calculated bonds broken and formed (gas phase, 298.15 K, bond dissociation enthalpies in kJ/mol, from a machine-learned potential, ±2 kJ/mol)

CCC(C)C1CC1 + CCl → CCCC(C)C1CC1 + Cl; broken C-H in CCC(C)C1CC1 422, C-Cl in CCl 350; formed C-C in CCCC(C)C1CC1 372, H-Cl in Cl 431; ΔH 772 - 803 = -31 kJ/mol

O=CC(=O)C(=O)O + O → O=CO + O=CC(=O)O; broken C-C in O=CC(=O)C(=O)O 288, O-H in O 496; formed C-O in O=CO 457, C-H in O=CC(=O)O 382; ΔH 784 - 839 = -55 kJ/mol